## Enthalpies of isomers (calculated, gas phase, 298.15 K)

### C5H12N2O3S (±0.5 kcal/mol)

isomer: relative enthalpy (kcal/mol)
CS(=O)(=O)CN(C=O)CCN: 5.1
CC(=O)CNS(=O)(=O)CCN: 3.1
CN(CN)C(=O)CS(C)(=O)=O: 0.0

### C7H12O (±0.18 kcal/mol)

CC/C=C(/C)C(C)=O: 2.7
CC/C=C(\C)C(C)=O: 0.0

### C9H18BN3O5S (±0.3 kcal/mol)

CNc1cnc([C@H]([C@@H](N)O)C(CO)(CO)B(O)O)s1: 3.6
CNc1cnc([C@H]([C@H](N)O)C(CO)(CO)B(O)O)s1: 0.0

### C7H11NO2 (±0.2 kcal/mol)

CC(=O)/C=C\C=N/CCO: 6.5
CC(=O)/C=C/C=N\CCO: 3.4
CC(=O)/C=C\C=N\CCO: 2.2
CC(=O)/C=C/C=N/CCO: 0.0

### C5H4F3NOS (±0.5 kcal/mol)

CSc1cc(C(F)(F)F)no1: 36.6
C=C[C@H](OC(F)(F)F)SC#N: 27.7
CSc1coc(C(F)(F)F)n1: 15.8
Nc1ccc(OC(F)(F)F)s1: 10.0
CSc1nc(C(F)(F)F)co1: 9.6
OCc1csc(C(F)(F)F)n1: 5.9
OCc1nc(C(F)(F)F)cs1: 3.1
Cc1csnc1OC(F)(F)F: 0.0

### C14H12FN5O2S (±1 kcal/mol)

C#CN(c1cncc(F)n1)S(=O)(=O)c1cc(CN)cnc1C=C: 41.1
N/C(=C\NC(=O)c1noc(F)n1)c1ccnc2c1S[C@H]1CC[C@@H]21: 0.0

### C10H17F3N2S (±0.3 kcal/mol)

C[C@H]1SC[C@H]2C[C@@H](C(F)(F)F)C[C@@H](NN)[C@H]21: 4.4
C[C@H]1SC[C@@H]2C[C@H](C(F)(F)F)C[C@@H](NN)[C@H]21: 3.6
C[C@H]1SC[C@@H]2C[C@H](C(F)(F)F)C[C@H](NN)[C@@H]21: 0.9
C[C@H]1SC[C@@H]2C[C@H](C(F)(F)F)C[C@H](NN)[C@H]21: 0.0

### C7H8N2O5 (±0.2 kcal/mol)

CC(=O)N[C@H]1C(=O)NC(=O)[C@H]1C(=O)O: 1.9
CC(=O)N[C@H]1C(=O)NC(=O)[C@@H]1C(=O)O: 0.0